# Isomers, computed (gas phase, 298.15 K)

## C15H21FN4OS (±0.3 kcal/mol)

| isomer | ΔH relative to the lowest isomer listed (kcal/mol) |
| --- | --- |
| O=C(C/C=C/[C@H]1SCC[C@H]2CCNCC[C@H]21)c1nnc(F)[nH]1 | 0.6 |
| O=C(C/C=C/[C@H]1SCC[C@@H]2CCNCC[C@H]21)c1nnc(F)[nH]1 | 2.2 |
| O=C(C/C=C/[C@H]1SCC[C@H]2CCNCC[C@@H]21)c1nnc(F)[nH]1 | 0.0 |
| O=C(C/C=C/[C@H]1SCC[C@@H]2CCNCC[C@@H]21)c1nnc(F)[nH]1 | 1.8 |

## C11H10 (±0.2 kcal/mol)

| isomer | ΔH relative to the lowest isomer listed (kcal/mol) |
| --- | --- |
| C#Cc1cccc(/C=C/C)c1 | 0.0 |
| C#Cc1cccc(/C=C\C)c1 | 1.9 |

## C7H11FO (±0.19 kcal/mol)

| isomer | ΔH relative to the lowest isomer listed (kcal/mol) |
| --- | --- |
| CC(=O)C/C=C\CCF | 0.7 |
| CC(=O)C/C=C/CCF | 0.0 |

## C17H22N4S (±0.3 kcal/mol)

| isomer | ΔH relative to the lowest isomer listed (kcal/mol) |
| --- | --- |
| C[C@H](C/N=C/c1cc2c(s1)C[C@H]1CCC[C@@H]1C2)c1cnn[nH]1 | 0.0 |
| C[C@H](C/N=C/c1cc2c(s1)C[C@H]1CCC[C@H]1C2)c1cnn[nH]1 | 1.3 |
| C[C@H](C/N=C/c1cc2c(s1)C[C@@H]1CCC[C@H]1C2)c1cnn[nH]1 | 0.0 |
| C[C@H](C/N=C\c1cc2c(s1)C[C@H]1CCC[C@H]1C2)c1cnn[nH]1 | 6.1 |

## C9H16O2 (±0.2 kcal/mol)

| isomer | ΔH relative to the lowest isomer listed (kcal/mol) |
| --- | --- |
| OCC/C=C/[C@H]1C[C@H]1CCO | 0.0 |
| OCC/C=C/[C@H]1C[C@@H]1CCO | 1.2 |
| OCC/C=C\[C@H]1C[C@H]1CCO | 2.8 |
| OCC/C=C\[C@H]1C[C@@H]1CCO | 1.2 |

## C14H23F3 (±0.7 kcal/mol)

| isomer | ΔH relative to the lowest isomer listed (kcal/mol) |
| --- | --- |
| CC[C@H]1C[C@H]2CCCC[C@@H](C(F)F)[C@@H]2[C@H](F)C1 | 14.4 |
| CC(C)(C)[C@H]1C[C@H]2[C@H](C(F)(F)F)CC[C@@]2(C)C1 | 0.0 |

## C9H14O (±0.2 kcal/mol)

| isomer | ΔH relative to the lowest isomer listed (kcal/mol) |
| --- | --- |
| C=C(C)/C=C/OCC(=C)C | 0.0 |
| C=C(C)/C=C\OCC(=C)C | 1.7 |

## C4H4N2O2 (±0.4 kcal/mol)

| isomer | ΔH relative to the lowest isomer listed (kcal/mol) |
| --- | --- |
| Oc1ccnc(O)n1 | 0.6 |
| NC(=O)c1ncco1 | 13.6 |
| N#C[C@H]1N[C@@H]1C(=O)O | 36.0 |
| C/C(=C\C#N)[N+](=O)[O-] | 94.2 |
| O/N=C\c1ncco1 | 64.2 |
| O=C(O)c1cc[nH]n1 | 14.1 |
| [N-]=[N+]=CC(=O)CC=O | 58.0 |
| C=CN(C#N)C(=O)O | 27.3 |
| O/N=C/c1ccon1 | 86.8 |
| N#CCC(=O)/N=C\O | 21.0 |
| N#CCC(O)(O)C#N | 31.5 |
| O=C(O)c1ncc[nH]1 | 0.0 |